Conformers (computed, gas phase, atoms numbered as in the SMILES, hydrogens last, ±0.1 kcal/mol):

NC[C@@]1(/N=C/[C@@H]2CCC[C@@H](OC(=O)c3cccnn3)C2)CC[C@H]1Cl

conformer	shape	ΔE (kcal/mol)
1	H25-N1-C2-C3 -167°; N1-C2-C3-N4 -66°; C2-C3-N4-C5 103°; N4-C5-C6-C7 3°; C9-C10-O11-C12 -83°; C5 on C6 equatorial; O11 on C10 axial	0.00
2	H25-N1-C2-C3 66°; N1-C2-C3-N4 49°; C2-C3-N4-C5 101°; N4-C5-C6-C7 117°; C9-C10-O11-C12 -155°; C5 on C6 equatorial; O11 on C10 axial	0.44
3	H25-N1-C2-C3 65°; N1-C2-C3-N4 48°; C2-C3-N4-C5 102°; N4-C5-C6-C7 4°; C9-C10-O11-C12 -157°; C5 on C6 equatorial; O11 on C10 axial	0.81
4	H25-N1-C2-C3 50°; N1-C2-C3-N4 -57°; C2-C3-N4-C5 -104°; N4-C5-C6-C7 -110°; C9-C10-O11-C12 -82°; C5 on C6 equatorial; O11 on C10 axial	0.99
5	H25-N1-C2-C3 160°; N1-C2-C3-N4 -171°; C2-C3-N4-C5 -89°; N4-C5-C6-C7 1°; C9-C10-O11-C12 -156°; C5 on C6 axial; O11 on C10 equatorial	2.87

NC[C@@]1(/N=C/[C@H]2CCC[C@H](OC(=O)c3cccnn3)C2)CC[C@@H]1Cl

conformer	shape	ΔE (kcal/mol)
1	H25-N1-C2-C3 -57°; N1-C2-C3-N4 61°; C2-C3-N4-C5 122°; N4-C5-C6-C7 -117°; C9-C10-O11-C12 158°; C5 on C6 equatorial; O11 on C10 axial	0.00
2	H25-N1-C2-C3 -57°; N1-C2-C3-N4 60°; C2-C3-N4-C5 121°; N4-C5-C6-C7 -119°; C9-C10-O11-C12 80°; C5 on C6 equatorial; O11 on C10 axial	2.59
3	H25-N1-C2-C3 57°; N1-C2-C3-N4 175°; C2-C3-N4-C5 107°; N4-C5-C6-C7 -118°; C9-C10-O11-C12 157°; C5 on C6 equatorial; O11 on C10 axial	3.03
4	H25-N1-C2-C3 -160°; N1-C2-C3-N4 -174°; C2-C3-N4-C5 -57°; N4-C5-C6-C7 108°; C9-C10-O11-C12 155°; C5 on C6 axial; O11 on C10 equatorial	3.51
5	H25-N1-C2-C3 178°; N1-C2-C3-N4 -61°; C2-C3-N4-C5 -53°; N4-C5-C6-C7 111°; C9-C10-O11-C12 157°; C5 on C6 axial; O11 on C10 equatorial	3.94

NC[C@@]1(NC(=O)[C@@H]2C[C@@H]2NO)CC[C@@H]2CNCC[C@@H]2C1

conformer	shape	ΔE (kcal/mol)
1	H21-N1-C2-C3 -160°; N1-C2-C3-N4 65°; C2-C3-N4-C5 57°; C3-N4-C5-O6 11°; N4-C5-C7-C8 149°; C2 on C3 axial; N4 on C3 equatorial; C15 on C14 axial; C18 on C19 equatorial; C13 on C14 equatorial; C20 on C19 axial; hydrogen bond O11-H···N1 1.86 Å	0.00
2	H21-N1-C2-C3 -166°; N1-C2-C3-N4 -53°; C2-C3-N4-C5 -59°; C3-N4-C5-O6 0°; N4-C5-C7-C8 -149°; C2 on C3 axial; N4 on C3 equatorial; C15 on C14 axial; C18 on C19 equatorial; C13 on C14 equatorial; C20 on C19 axial; hydrogen bond N10-H···O6 2.05 Å	4.97
3	H21-N1-C2-C3 55°; N1-C2-C3-N4 60°; C2-C3-N4-C5 179°; C3-N4-C5-O6 -4°; N4-C5-C7-C8 104°; C2 on C3 axial; N4 on C3 equatorial; C15 on C14 axial; C18 on C19 equatorial; C13 on C14 equatorial; C20 on C19 axial; hydrogen bond N4-H···O11 1.96 Å	7.78

NC[C@@]1(NC(=O)[C@@H]2C[C@H]2NO)CC[C@@H]2CNCC[C@@H]2C1

conformer	shape	ΔE (kcal/mol)
1	H21-N1-C2-C3 167°; N1-C2-C3-N4 51°; C2-C3-N4-C5 55°; C3-N4-C5-O6 6°; N4-C5-C7-C8 -155°	0.00
2	H21-N1-C2-C3 173°; N1-C2-C3-N4 -55°; C2-C3-N4-C5 -180°; C3-N4-C5-O6 8°; N4-C5-C7-C8 -156°	0.31
3	H21-N1-C2-C3 75°; N1-C2-C3-N4 54°; C2-C3-N4-C5 176°; C3-N4-C5-O6 -8°; N4-C5-C7-C8 -149°	0.36
4	H21-N1-C2-C3 60°; N1-C2-C3-N4 58°; C2-C3-N4-C5 63°; C3-N4-C5-O6 4°; N4-C5-C7-C8 -156°	0.57
5	H21-N1-C2-C3 -82°; N1-C2-C3-N4 173°; C2-C3-N4-C5 57°; C3-N4-C5-O6 5°; N4-C5-C7-C8 -159°	2.16